# Conformers, calculated (gas phase, atoms numbered as in the SMILES, hydrogens last, machine-learned potential, ±0.1 kcal/mol)

## C#CCC(=O)/C=C/C

conformer,shape,ΔE (kcal/mol)
1,C2-C3-C4-O5 114°; C3-C4-C6-C7 -1°,0.00
2,C2-C3-C4-O5 -129°; C3-C4-C6-C7 179°,0.01
3,C2-C3-C4-O5 0°; C3-C4-C6-C7 180°,0.98
4,C2-C3-C4-O5 0°; C3-C4-C6-C7 -1°,1.03

## C#CCC(=O)/C=C\C

conformer,shape,ΔE (kcal/mol)
1,C2-C3-C4-O5 -131°; C3-C4-C6-C7 -169°,0.00
2,C2-C3-C4-O5 127°; C3-C4-C6-C7 -168°,0.00
3,C2-C3-C4-O5 -2°; C3-C4-C6-C7 -170°,0.86
4,C2-C3-C4-O5 -123°; C3-C4-C6-C7 16°,2.14
5,C2-C3-C4-O5 -108°; C3-C4-C6-C7 3°,2.24

## C#C[C@H]1CN1C=C

conformer,shape,ΔE (kcal/mol)
1,C4-N5-C6-C7 -44°,0.00
2,C4-N5-C6-C7 40°,0.03
3,C4-N5-C6-C7 -147°,2.28
4,C4-N5-C6-C7 148°,2.32

## Sc1ccc2nc(Cl)[nH]c2c1

conformer,shape,ΔE (kcal/mol)
1,H12-S1-C2-C3 -33°,0.00
2,H12-S1-C2-C3 -129°,0.36

## F[C@H]1[C@H](/N=C/c2cc3ncsc3cn2)[C@@H]1OC(F)(F)F

conformer,shape,ΔE (kcal/mol)
1,C2-C3-N4-C5 151°; N4-C5-C6-C7 -1°; C3-C15-O16-C17 91°; C15-O16-C17-F18 -179°,0.00
2,C2-C3-N4-C5 150°; N4-C5-C6-C7 -1°; C3-C15-O16-C17 -154°; C15-O16-C17-F18 -57°,0.70

## C=CCc1cc(C(=O)O)n[nH]1

conformer,shape,ΔE (kcal/mol)
1,C1-C2-C3-C4 -115°; C2-C3-C4-C5 -141°; C5-C6-C7-O8 -1°; C6-C7-O9-H18 0°; hydrogen bond O9-H···N10 2.10 Å,0.00
2,C1-C2-C3-C4 6°; C2-C3-C4-C5 -106°; C5-C6-C7-O8 1°; C6-C7-O9-H18 0°; hydrogen bond O9-H···N10 2.10 Å,0.68
3,C1-C2-C3-C4 115°; C2-C3-C4-C5 140°; C5-C6-C7-O8 -1°; C6-C7-O9-H18 180°,1.16
4,C1-C2-C3-C4 121°; C2-C3-C4-C5 -80°; C5-C6-C7-O8 -1°; C6-C7-O9-H18 0°; hydrogen bond O9-H···N10 2.10 Å,1.62
5,C1-C2-C3-C4 5°; C2-C3-C4-C5 -104°; C5-C6-C7-O8 1°; C6-C7-O9-H18 180°,1.73